Calculated bond lengths and angles (isolated molecules, atoms numbered as in the SMILES, hydrogens last):

C=C(CC#N)CO/C=C/P(C)C

| bond | length (Å) |
| --- | --- |
| C1=C2 | 1.329 |
| C2-C3 | 1.510 |
| C3-C4 | 1.467 |
| C4#N5 | 1.156 |
| C2-C6 | 1.505 |
| C6-O7 | 1.412 |
| O7-C8 | 1.359 |
| C8=C9 | 1.337 |
| C9-P10 | 1.806 |
| P10-C11 | 1.839 |
| P10-C12 | 1.839 |

| angle | value (degrees) |
| --- | --- |
| C1-C2-C3 | 121.8 |
| C1-C2-C6 | 123.5 |
| C3-C2-C6 | 114.7 |
| C2-C3-C4 | 110.8 |
| C3-C4-N5 | 177.5 |
| C2-C6-O7 | 113.8 |
| C6-O7-C8 | 116.5 |
| O7-C8-C9 | 128.2 |
| C8-C9-P10 | 119.3 |
| C9-P10-C11 | 99.5 |
| C9-P10-C12 | 99.1 |
| C11-P10-C12 | 98.3 |

C=C(CC#N)CO/C=C/c1ccc(C#N)cc1

| bond | length (Å) |
| --- | --- |
| C1=C2 | 1.331 |
| C2-C3 | 1.509 |
| C3-C4 | 1.460 |
| C4#N5 | 1.156 |
| C2-C6 | 1.495 |
| C6-O7 | 1.424 |
| O7-C8 | 1.350 |
| C8=C9 | 1.341 |
| C9-C10 | 1.465 |
| C10:C11 | 1.401 |
| C11:C12 | 1.384 |
| C12:C13 | 1.397 |
| C13-C14 | 1.433 |
| C14#N15 | 1.158 |
| C13:C16 | 1.395 |
| C16:C17 | 1.386 |
| C17:C10 | 1.399 |

| angle | value (degrees) |
| --- | --- |
| C1-C2-C3 | 124.1 |
| C1-C2-C6 | 121.6 |
| C3-C2-C6 | 114.4 |
| C2-C3-C4 | 113.4 |
| C3-C4-N5 | 178.9 |
| C2-C6-O7 | 108.1 |
| C6-O7-C8 | 116.3 |
| O7-C8-C9 | 127.3 |
| C8-C9-C10 | 123.2 |
| C9-C10-C11 | 122.9 |
| C9-C10-C17 | 118.9 |
| C11-C10-C17 | 118.2 |
| C10-C11-C12 | 121.0 |
| C11-C12-C13 | 120.0 |

C=C(CC#N)CO/C=C/c1ccc([N+](=O)[O-])cc1

| bond | length (Å) |
| --- | --- |
| C1=C2 | 1.331 |
| C2-C3 | 1.509 |
| C3-C4 | 1.460 |
| C4#N5 | 1.156 |
| C2-C6 | 1.496 |
| C6-O7 | 1.424 |
| O7-C8 | 1.349 |
| C8=C9 | 1.341 |
| C9-C10 | 1.465 |
| C10:C11 | 1.402 |
| C11:C12 | 1.385 |
| C12:C13 | 1.387 |
| C13-N14 | 1.465 |
| N14=O15 | 1.223 |
| N14-O16 | 1.223 |
| C13:C17 | 1.385 |
| C17:C18 | 1.386 |
| C18:C10 | 1.400 |

| angle | value (degrees) |
| --- | --- |
| C1-C2-C3 | 124.1 |
| C1-C2-C6 | 121.5 |
| C3-C2-C6 | 114.3 |
| C2-C3-C4 | 113.4 |
| C3-C4-N5 | 178.9 |
| C2-C6-O7 | 108.0 |
| C6-O7-C8 | 116.5 |
| O7-C8-C9 | 127.4 |
| C8-C9-C10 | 123.1 |
| C9-C10-C11 | 122.8 |
| C9-C10-C18 | 118.9 |
| C11-C10-C18 | 118.3 |
| C10-C11-C12 | 121.1 |
| C11-C12-C13 | 118.8 |

C=C(CC#N)CO/C=C\c1ccc([N+](=O)[O-])cc1

| bond | length (Å) |
| --- | --- |
| C1=C2 | 1.331 |
| C2-C3 | 1.510 |
| C3-C4 | 1.465 |
| C4#N5 | 1.156 |
| C2-C6 | 1.501 |
| C6-O7 | 1.427 |
| O7-C8 | 1.356 |
| C8=C9 | 1.340 |
| C9-C10 | 1.462 |
| C10:C11 | 1.404 |
| C11:C12 | 1.387 |
| C12:C13 | 1.386 |
| C13-N14 | 1.466 |
| N14=O15 | 1.222 |
| N14-O16 | 1.223 |
| C13:C17 | 1.387 |
| C17:C18 | 1.384 |
| C18:C10 | 1.403 |

| angle | value (degrees) |
| --- | --- |
| C1-C2-C3 | 121.9 |
| C1-C2-C6 | 122.2 |
| C3-C2-C6 | 115.9 |
| C2-C3-C4 | 112.0 |
| C3-C4-N5 | 178.1 |
| C2-C6-O7 | 110.8 |
| C6-O7-C8 | 114.1 |
| O7-C8-C9 | 123.5 |
| C8-C9-C10 | 128.8 |
| C9-C10-C11 | 124.0 |
| C9-C10-C18 | 117.6 |
| C11-C10-C18 | 118.4 |
| C10-C11-C12 | 120.7 |
| C11-C12-C13 | 119.0 |

C=C(CC#N)CO/C=C/c1ccccc1

| bond | length (Å) |
| --- | --- |
| C1=C2 | 1.331 |
| C2-C3 | 1.509 |
| C3-C4 | 1.460 |
| C4#N5 | 1.156 |
| C2-C6 | 1.496 |
| C6-O7 | 1.421 |
| O7-C8 | 1.355 |
| C8=C9 | 1.339 |
| C9-C10 | 1.468 |
| C10:C11 | 1.400 |
| C11:C12 | 1.388 |
| C12:C13 | 1.392 |
| C13:C14 | 1.390 |
| C14:C15 | 1.390 |
| C15:C10 | 1.398 |

| angle | value (degrees) |
| --- | --- |
| C1-C2-C3 | 124.0 |
| C1-C2-C6 | 121.7 |
| C3-C2-C6 | 114.3 |
| C2-C3-C4 | 113.4 |
| C3-C4-N5 | 179.0 |
| C2-C6-O7 | 108.0 |
| C6-O7-C8 | 116.2 |
| O7-C8-C9 | 127.4 |
| C8-C9-C10 | 123.2 |
| C9-C10-C11 | 122.8 |
| C9-C10-C15 | 119.1 |
| C11-C10-C15 | 118.2 |
| C10-C11-C12 | 120.8 |
| C11-C12-C13 | 120.4 |